Bond dissociation enthalpies, computed (gas phase, 298.15 K, ±0.5 kcal/mol)

O=C(CCCl)N=CS

bond: radicals formed | bond dissociation enthalpy (kcal/mol)
C-C: O=[C]N=CS + [CH2]CCl | 73.5
C-N: O=[C]CCCl + [N]=CS | 78.6
C-S: [CH]=NC(=O)CCCl + sulfanyl radical ([SH]) | 79.8
S-H: O=C(CCCl)N=C[S] + hydrogen atom ([H]) | 79.8
C-C: [CH2]C(=O)N=CS + [CH2]Cl | 83.0
C-Cl: [CH2]CC(=O)N=CS + chlorine atom ([Cl]) | 84.1
C-H: O=C([CH]CCl)N=CS + hydrogen atom ([H]) | 93.6
C-H: O=C(CCCl)N=[C]S + hydrogen atom ([H]) | 97.7
C-H: O=C(C[CH]Cl)N=CS + hydrogen atom ([H]) | 98.2

CCCN(C)[N+](=O)[O-]

N-N: CCC[N]C + O=[N+][O-] | 47.5
C-C: ethyl radical ([CH2]C) + [CH2]N(C)[N+](=O)[O-] | 82.2
C-N: CCC[N][N+](=O)[O-] + methyl radical ([CH3]) | 84.5
C-N: [CH2]CC + C[N][N+](=O)[O-] | 85.7
C-C: methyl radical ([CH3]) + [CH2]CN(C)[N+](=O)[O-] | 90.8
C-H: [CH2]N(CCC)[N+](=O)[O-] + hydrogen atom ([H]) | 93.0
C-H: CC[CH]N(C)[N+](=O)[O-] + hydrogen atom ([H]) | 93.5
C-H: C[CH]CN(C)[N+](=O)[O-] + hydrogen atom ([H]) | 99.2
C-H: [CH2]CCN(C)[N+](=O)[O-] + hydrogen atom ([H]) | 101.9

CSC1CN1C(N)=O

C-S: methyl radical ([CH3]) + NC(=O)N1CC1[S] | 73.3
C-S: C[S] + NC(=O)N1[CH]C1 | 78.9
C-N: CSC1C[N]1 + N[C]=O | 84.5
C-H: [CH2]SC1CN1C(N)=O + hydrogen atom ([H]) | 94.2
C-H: CS[C]1CN1C(N)=O + hydrogen atom ([H]) | 99.8
C-N: CSC1CN1[C]=O + amino radical ([NH2]) | 101.1
C-H: CSC1[CH]N1C(N)=O + hydrogen atom ([H]) | 105.2
N-H: CSC1CN1C([NH])=O + hydrogen atom ([H]) | 111.6